Electron affinities of radicals, computed (isolated molecules, 298.15 K, machine-learned potential, ±0.02 eV):

radical: anion, electron affinity (eV)
CSCC(C)(C)C[NH]: CSCC(C)(C)C[NH-], 1.143
[CH2]S(=O)C(=C)C=C: C=CC(=C)S([CH2-])=O, 1.883
[CH2]C(=O)OC(C[N+](=O)[O-])C(=O)NCC(C)(C)C: [CH2-]C(=O)OC(C[N+](=O)[O-])C(=O)NCC(C)(C)C, 2.738
CC(=O)O[C](C[N+](=O)[O-])C(=O)NCC(C)(C)C: CC(=O)O[C-](C[N+](=O)[O-])C(=O)NCC(C)(C)C, 2.256
CC(=O)OC(C[N+](=O)[O-])C(=O)[N]CC(C)(C)C: CC(=O)OC(C[N+](=O)[O-])C(=O)[N-]CC(C)(C)C, 3.486
O=C1OC[C]1CCO: O=C1OC[C-]1CCO, 2.089
[O]CCC1COC1=O: O=C1OCC1CC[O-], 2.495
[C]#CN1CCOC(CN)C1: [C-]#CN1CCOC(CN)C1, 2.160
C#CN1CCOC(C[NH])C1: C#CN1CCOC(C[NH-])C1, 1.074
[C]#Cc1cc(C)cc(C(=O)OC)c1: [C-]#Cc1cc(C)cc(C(=O)OC)c1, 3.332